Acidities of OCC#CCC1CC1, calculated (gas phase, 298.15 K, from a machine-learned potential, ±1.9 kJ/mol)

ion formed: atom; deprotonation enthalpy (kJ/mol)
[O-]CC#CCC1CC1: O; 1554.3